Calculated conformers (isolated molecules, atoms numbered as in the SMILES, hydrogens last, from a machine-learned potential, ±0.1 kcal/mol):

N[C@]12CC[C@H](Nc3cnncn3)C[C@H]1CO[C@@H]2/C=N\O/C=N\O:

conformer	shape	energy above the lowest (kcal/mol)
1	H24-N1-C2-C3 -60°; C4-C5-N6-C7 158°; C5-N6-C7-C8 178°; O16-C17-C18-N19 155°; C18-N19-O20-C21 -176°	0.00
2	H24-N1-C2-C3 179°; C4-C5-N6-C7 -61°; C5-N6-C7-C8 176°; O16-C17-C18-N19 158°; C18-N19-O20-C21 -179°; N1 on C2 axial; C17 on C2 equatorial; N6 on C5 equatorial; C15 on C14 axial	0.49
3	H24-N1-C2-C3 59°; C4-C5-N6-C7 73°; C5-N6-C7-C8 177°; O16-C17-C18-N19 163°; C18-N19-O20-C21 -175°	1.78
4	H24-N1-C2-C3 60°; C4-C5-N6-C7 69°; C5-N6-C7-C8 11°; O16-C17-C18-N19 162°; C18-N19-O20-C21 -174°	2.46
5	H24-N1-C2-C3 -52°; C4-C5-N6-C7 -62°; C5-N6-C7-C8 -2°; O16-C17-C18-N19 158°; C18-N19-O20-C21 177°; N1 on C2 axial; C17 on C2 equatorial; N6 on C5 equatorial; C15 on C14 axial	3.05

N[C@]12CC[C@H](Nc3cnncn3)C[C@@H]1CO[C@@H]2/C=N\O/C=N/O:

conformer	shape	energy above the lowest (kcal/mol)
1	H24-N1-C2-C3 57°; C4-C5-N6-C7 159°; C5-N6-C7-C8 179°; O16-C17-C18-N19 161°; C18-N19-O20-C21 178°; N1 on C2 axial; C17 on C2 equatorial; N6 on C5 equatorial; C15 on C14 equatorial	0.00
2	H24-N1-C2-C3 60°; C4-C5-N6-C7 -64°; C5-N6-C7-C8 179°; O16-C17-C18-N19 155°; C18-N19-O20-C21 -178°; N1 on C2 axial; C17 on C2 equatorial; N6 on C5 equatorial; C15 on C14 equatorial	0.70
3	H24-N1-C2-C3 53°; C4-C5-N6-C7 78°; C5-N6-C7-C8 -176°; O16-C17-C18-N19 157°; C18-N19-O20-C21 -161°; N1 on C2 axial; C17 on C2 equatorial; N6 on C5 equatorial; C15 on C14 equatorial	2.91
4	H24-N1-C2-C3 -62°; C4-C5-N6-C7 77°; C5-N6-C7-C8 -172°; O16-C17-C18-N19 -40°; C18-N19-O20-C21 -177°; hydrogen bond N6-H···N1 2.08 Å	4.74
5	H24-N1-C2-C3 -175°; C4-C5-N6-C7 -65°; C5-N6-C7-C8 -2°; O16-C17-C18-N19 -40°; C18-N19-O20-C21 -180°; N1 on C2 axial; C17 on C2 equatorial; N6 on C5 equatorial; C15 on C14 equatorial	5.45